**Reaction enthalpies from bond strengths (calculated, gas phase, 298.15 K, bond dissociation enthalpies in kcal/mol, ±0.5 kcal/mol)**

CNC(=O)CCC(C)=O + F (hydrogen fluoride) → CC(=O)CCF + CNC=O: ΔH 19.5 kcal/mol
  broken: C-C in CNC(=O)CCC(C)=O 89.8, F-H in F (hydrogen fluoride) 136.3
  formed: C-F in CC(=O)CCF 112.4, C-H in CNC=O 94.2